Bond lengths and angles of N#Cc1ccc(CC(N)=S)cc1, calculated (isolated molecules, atoms numbered as in the SMILES, hydrogens last)

| bond | length (Å) |
| --- | --- |
| N1#C2 | 1.158 |
| C2-C3 | 1.434 |
| C3:C4 | 1.398 |
| C4:C5 | 1.385 |
| C5:C6 | 1.397 |
| C6-C7 | 1.505 |
| C7-C8 | 1.520 |
| C8-N9 | 1.341 |
| C8=S10 | 1.643 |
| C6:C11 | 1.394 |
| C11:C12 | 1.390 |
| C12:C3 | 1.394 |
| C4-H13 | 1.080 |
| C5-H14 | 1.082 |
| C7-H15 | 1.092 |
| C7-H16 | 1.087 |
| N9-H17 | 1.005 |
| N9-H18 | 1.004 |
| C11-H19 | 1.082 |
| C12-H20 | 1.080 |

| angle | value (degrees) |
| --- | --- |
| N1-C2-C3 | 179.7 |
| C2-C3-C4 | 119.9 |
| C2-C3-C12 | 119.9 |
| C4-C3-C12 | 120.2 |
| C3-C4-C5 | 119.7 |
| C4-C5-C6 | 120.8 |
| C5-C6-C7 | 119.9 |
| C5-C6-C11 | 118.9 |
| C7-C6-C11 | 121.1 |
| C6-C7-C8 | 114.0 |
| C7-C8-N9 | 115.0 |
| C7-C8-S10 | 121.9 |
| N9-C8-S10 | 123.1 |
| C6-C11-C12 | 120.9 |